Reaction enthalpies from bond strengths, computed (isolated molecules, 298.15 K, bond dissociation enthalpies in kJ/mol, from a machine-learned potential, ±2 kJ/mol)

C#CCCC(C#N)C(C)C + methane (C) → ethylacetylene (C#CCC) + CC(C)C(C)C#N
Broken: C-C in C#CCCC(C#N)C(C)C 335.0, C-H in methane (C) 438.0
Formed: C-C in ethylacetylene (C#CCC) 330.1, C-H in CC(C)C(C)C#N 428.6
ΔH = 773.0 - 758.7 = 14.3 kJ/mol